A distorted molecule: computed positions (Å) and forces (eV/Å, ±0.009); atoms in the order of the SMILES, hydrogens last

# O=C(/C=C(/O)C1CC1)CF

Energy above the relaxed shape: 0.409 eV

atom x y z Fx Fy Fz
O1 -1.960 0.662 0.706 -0.406 0.094 -0.083
C2 -1.702 -0.532 0.665 0.455 0.742 0.572
C3 -0.443 -1.083 0.232 -0.427 -1.032 0.091
C4 0.605 -0.368 -0.222 1.143 -2.720 -0.384
O5 1.748 -1.055 -0.619 -0.177 3.223 -0.023
C6 0.716 1.021 -0.380 0.421 3.323 0.192
C7 2.093 1.742 -0.106 -0.779 -1.336 -0.953
C8 1.567 1.646 -1.490 -0.176 -0.860 -1.537
C9 -2.758 -1.460 1.222 0.347 -0.909 -2.400
F10 -2.345 -2.801 1.140 -0.384 0.415 0.051
H11 -0.378 -2.175 0.300 0.190 0.517 -0.131
H12 1.647 -1.967 -0.553 -0.587 -2.257 0.316
H13 -0.153 1.615 -0.057 0.541 -0.637 -0.289
H14 2.895 1.051 0.106 0.083 0.304 0.317
H15 2.008 2.684 0.385 0.178 0.245 0.364
H16 2.009 0.916 -2.247 -0.437 1.116 1.405
H17 1.123 2.528 -1.968 0.258 -0.401 0.366
H18 -2.919 -1.241 2.230 -0.485 0.426 1.438
H19 -3.642 -1.314 0.572 0.244 -0.253 0.687